**Geometry (calculated, isolated molecules, Å, at the energy minimum)**

CCc1cccc(Cc2ccccc2)n1, C14H15N:

Rotational constants (GHz): 1.077, 0.368, 0.308

30
C14H15N
C 0.988 -3.037 1.640
C -0.536 -3.090 1.578
C -1.079 -2.108 0.579
C -1.657 -2.519 -0.618
C -2.112 -1.557 -1.510
C -1.973 -0.219 -1.179
C -1.384 0.111 0.041
C -1.168 1.549 0.433
C 0.152 2.072 -0.085
C 0.198 3.099 -1.023
C 1.416 3.568 -1.507
C 2.605 3.009 -1.056
C 2.569 1.980 -0.118
C 1.352 1.514 0.363
N -0.947 -0.813 0.901
H 1.372 -3.725 2.392
H 1.317 -2.031 1.893
H 1.424 -3.305 0.678
H -0.948 -2.845 2.557
H -0.869 -4.096 1.320
H -1.750 -3.573 -0.838
H -2.567 -1.848 -2.447
H -2.310 0.562 -1.846
H -1.977 2.166 0.043
H -1.188 1.606 1.521
H -0.727 3.540 -1.375
H 1.435 4.368 -2.233
H 3.552 3.372 -1.428
H 3.490 1.541 0.238
H 1.320 0.709 1.085

COC(=O)[C@@]1(F)C[C@@](N)(CCn2cccn2)CN1, C11H17FN4O2:

Rotational constants (GHz): 0.940, 0.214, 0.200

35
C11H17FN4O2
C 2.251 -1.456 -4.740
O 1.379 -0.877 -3.761
C 1.098 -1.678 -2.730
O 1.522 -2.794 -2.593
C 0.174 -0.981 -1.746
F -1.064 -0.834 -2.458
C -0.112 -1.720 -0.463
C -0.673 -0.617 0.461
N -2.129 -0.460 0.356
C -0.318 -0.928 1.915
C -0.970 -0.025 2.952
N -0.577 1.362 2.819
C -1.318 2.388 2.351
C -0.503 3.500 2.346
C 0.728 3.030 2.835
N 0.680 1.730 3.120
C -0.001 0.670 -0.086
N 0.687 0.244 -1.311
H 2.369 -0.701 -5.508
H 3.208 -1.703 -4.289
H 1.804 -2.358 -5.150
H 0.828 -2.117 -0.082
H -0.809 -2.542 -0.606
H -2.577 -1.334 0.612
H -2.374 -0.301 -0.615
H -0.629 -1.954 2.138
H 0.765 -0.889 2.034
H -2.053 -0.056 2.858
H -0.691 -0.355 3.952
H -2.339 2.236 2.047
H -0.762 4.498 2.043
H 1.641 3.575 2.999
H -0.766 1.422 -0.280
H 0.720 1.089 0.614
H 0.810 0.935 -2.034

COC(=O)[C@@]1(F)C[C@](N)(CCn2cccn2)CN1, C11H17FN4O2:

Rotational constants (GHz): 0.980, 0.213, 0.206

35
C11H17FN4O2
C -4.421 0.306 -3.068
O -3.451 -0.478 -2.361
C -2.214 0.014 -2.400
O -1.895 1.020 -2.979
C -1.260 -0.801 -1.533
F -1.524 -2.159 -1.782
C 0.224 -0.532 -1.774
C 0.767 0.016 -0.446
N 0.703 1.481 -0.496
C 2.214 -0.424 -0.231
C 2.947 0.304 0.884
N 2.288 0.170 2.170
C 1.792 1.157 2.949
C 1.222 0.552 4.050
C 1.434 -0.821 3.837
N 2.080 -1.048 2.694
C -0.228 -0.600 0.554
N -1.485 -0.452 -0.176
H -4.477 1.305 -2.642
H -5.361 -0.219 -2.947
H -4.151 0.379 -4.118
H 0.688 -1.488 -2.012
H 0.392 0.164 -2.591
H 0.643 1.856 0.443
H -0.149 1.767 -0.964
H 2.243 -1.497 -0.041
H 2.769 -0.230 -1.151
H 3.961 -0.083 0.975
H 3.002 1.369 0.666
H 1.894 2.191 2.671
H 0.739 1.032 4.881
H 1.152 -1.652 4.460
H 0.032 -1.644 0.753
H -0.269 -0.065 1.501
H -2.302 -0.892 0.221